# Reaction energies (calculated, gas phase, 298.15 K, machine-learned potential, ±0.03 eV)

reaction: type, ΔH (eV)
O=CC1CCN(Br)CC1 + methylamine (CN) → CN=CC1CCN(Br)CC1 + water (O): imine formation with methylamine, -0.294
O=CC1CCN(Br)CC1 + methanol (CO) → COC(O)C1CCN(Br)CC1: addition of methanol to the carbonyl group, -0.530